Calculated enthalpies of isomers (gas phase, 298.15 K)

**C15H29NO (±0.3 kcal/mol)**

{"isomer": "CC(C)(C)[C@H]1CC[C@H](C(N)=O)[C@H](C(C)(C)C)C1", "delta_h_relative_to_the_lowest_isomer_listed_kcal_per_mol": 4.6}
{"isomer": "CC(C)(C)[C@H]1CC[C@@H](C(N)=O)[C@H](C(C)(C)C)C1", "delta_h_relative_to_the_lowest_isomer_listed_kcal_per_mol": 1.7}
{"isomer": "CC(C)(C)[C@H]1CC[C@@H](C(N)=O)[C@@H](C(C)(C)C)C1", "delta_h_relative_to_the_lowest_isomer_listed_kcal_per_mol": 0.0}
{"isomer": "CC(C)(C)[C@H]1CC[C@H](C(N)=O)[C@@H](C(C)(C)C)C1", "delta_h_relative_to_the_lowest_isomer_listed_kcal_per_mol": 0.0}

**C8H11ClO (±0.2 kcal/mol)**

{"isomer": "ClCC1=CCC[C@H]1[C@@H]1CO1", "delta_h_relative_to_the_lowest_isomer_listed_kcal_per_mol": 0.1}
{"isomer": "ClCC1=CCC[C@H]1[C@H]1CO1", "delta_h_relative_to_the_lowest_isomer_listed_kcal_per_mol": 0.0}

**C11H15ClN2O3 (±0.3 kcal/mol)**

{"isomer": "CN1C[C@H](Cl)[C@]2(C#N)CCOC[C@@]2(C(=O)O)C1", "delta_h_relative_to_the_lowest_isomer_listed_kcal_per_mol": 7.5}
{"isomer": "CN1C[C@H](Cl)[C@@]2(C#N)CCOC[C@@]2(C(=O)O)C1", "delta_h_relative_to_the_lowest_isomer_listed_kcal_per_mol": 4.8}
{"isomer": "CN1C[C@H](Cl)[C@]2(C#N)CCOC[C@]2(C(=O)O)C1", "delta_h_relative_to_the_lowest_isomer_listed_kcal_per_mol": 2.0}
{"isomer": "CN1C[C@H](Cl)[C@@]2(C#N)CCOC[C@]2(C(=O)O)C1", "delta_h_relative_to_the_lowest_isomer_listed_kcal_per_mol": 0.0}

**C14H26O (±0.2 kcal/mol)**

{"isomer": "CCO[C@H]1CCC[C@@H]2CCC[C@H](C)C[C@@H]21", "delta_h_relative_to_the_lowest_isomer_listed_kcal_per_mol": 3.8}
{"isomer": "CCO[C@H]1CCC[C@H]2CCC[C@H](C)C[C@H]21", "delta_h_relative_to_the_lowest_isomer_listed_kcal_per_mol": 2.1}
{"isomer": "CCO[C@H]1CCC[C@H]2CCC[C@H](C)C[C@@H]21", "delta_h_relative_to_the_lowest_isomer_listed_kcal_per_mol": 0.2}
{"isomer": "CCO[C@H]1CCC[C@H]2CCC[C@@H](C)C[C@@H]21", "delta_h_relative_to_the_lowest_isomer_listed_kcal_per_mol": 0.0}

**C18H23F2N3S (±0.3 kcal/mol)**

{"isomer": "FC(F)[C@H](c1nsc2ccncc12)[C@H]1CCC[C@H]2CCNC[C@@H]2C1", "delta_h_relative_to_the_lowest_isomer_listed_kcal_per_mol": 3.6}
{"isomer": "FC(F)[C@H](c1nsc2ccncc12)[C@@H]1CCC[C@H]2CCNC[C@H]2C1", "delta_h_relative_to_the_lowest_isomer_listed_kcal_per_mol": 3.2}
{"isomer": "FC(F)[C@H](c1nsc2ccncc12)[C@H]1CCC[C@@H]2CCNC[C@H]2C1", "delta_h_relative_to_the_lowest_isomer_listed_kcal_per_mol": 0.8}
{"isomer": "FC(F)[C@H](c1nsc2ccncc12)[C@H]1CCC[C@H]2CCNC[C@H]2C1", "delta_h_relative_to_the_lowest_isomer_listed_kcal_per_mol": 0.0}

**C9H11NO (±0.2 kcal/mol)**

{"isomer": "C=CC[C@H](/C=C/C#N)OC=C", "delta_h_relative_to_the_lowest_isomer_listed_kcal_per_mol": 0.3}
{"isomer": "C=CC[C@H](/C=C\\C#N)OC=C", "delta_h_relative_to_the_lowest_isomer_listed_kcal_per_mol": 0.0}

**C8H11N5OS (±0.7 kcal/mol)**

{"isomer": "C=C[C@H]1C[C@@H]1C(=O)n1nnc(NN)c1S", "delta_h_relative_to_the_lowest_isomer_listed_kcal_per_mol": 46.6}
{"isomer": "N[C@]1(/N=N/c2ccncn2)C[C@H](O)CS1", "delta_h_relative_to_the_lowest_isomer_listed_kcal_per_mol": 0.1}
{"isomer": "O=C(N[C@H]1N[C@@H]2CC[C@@H]2S1)n1nccn1", "delta_h_relative_to_the_lowest_isomer_listed_kcal_per_mol": 0.0}

**C11H14FN (±0.2 kcal/mol)**

{"isomer": "F[C@H]1CCC[C@@H](c2ccccc2)N1", "delta_h_relative_to_the_lowest_isomer_listed_kcal_per_mol": 3.9}
{"isomer": "F[C@H]1CCC[C@H](c2ccccc2)N1", "delta_h_relative_to_the_lowest_isomer_listed_kcal_per_mol": 0.0}